Geometry, calculated (gas phase, Å, at the energy minimum)

40
C17H17N3O3
H 0.518 -0.278 -3.493
H 1.279 1.730 5.672
H -0.492 3.016 -1.909
H 1.463 -0.626 6.445
H 0.715 1.450 -3.399
C 1.172 0.922 4.963
O -2.156 -0.745 -0.426
H -1.997 0.178 -2.888
C 0.951 -1.234 3.291
C 0.663 -2.177 1.241
C -1.303 0.831 -3.419
H -1.191 -3.360 -1.661
N 0.877 -2.352 2.518
O 0.104 2.887 -1.162
H 1.357 2.085 0.729
C 0.804 0.068 2.753
H -1.385 0.618 -4.487
N 1.180 -1.461 4.609
H 1.538 0.651 -1.399
C 0.381 1.592 0.767
N 1.751 -2.577 -2.152
C 0.180 -0.896 -0.885
C 0.456 0.515 -1.493
H 0.844 2.175 3.271
C -0.189 1.606 -0.638
H -2.708 -2.535 -2.098
H -2.586 2.317 -3.357
H -0.253 2.206 1.406
C 0.140 0.617 -2.994
H 0.627 -3.079 0.637
C 1.064 -1.846 -1.577
C -1.631 -2.430 -2.023
H -1.190 -2.243 -3.002
O -1.652 2.196 -3.178
C 0.931 1.163 3.638
C 0.544 0.223 1.358
C 0.487 -0.920 0.604
C -1.308 -1.318 -1.067
C 1.281 -0.416 5.398
H -1.268 1.450 -0.597
SMILES: CC(=O)[C@]1(C#N)c2cnc3ncccc3c2C[C@@H](O)[C@@H]1CCO

16
C6H8F2
H 0.577 -1.595 -0.466
C -0.030 -0.826 -0.008
F 2.338 0.091 -1.404
F 2.202 0.973 0.584
C -1.373 -1.250 0.504
H 0.207 -1.826 1.967
C 1.622 0.969 -0.647
H -0.502 2.361 -1.327
C -0.259 -0.987 1.475
H -1.801 1.108 -0.936
C -0.755 1.376 -0.961
C 0.194 0.531 -0.558
H -0.312 -0.080 2.057
H -1.667 -2.273 0.330
H -2.181 -0.535 0.470
H 1.739 1.961 -1.081
SMILES: C=C(C(F)F)C1CC1

28
C9H11BrF3N3O
C 1.963 -1.152 0.219
O -2.250 2.549 -1.558
C 1.449 1.290 0.360
H 2.704 -1.031 -0.568
C -0.169 -0.313 1.188
F -0.768 -2.246 -1.054
H 2.459 -1.033 1.182
N -1.357 -1.295 2.863
H -1.344 1.599 1.380
Br 2.904 1.790 -0.838
C -1.105 0.588 1.664
F 1.017 -2.117 -2.256
H 1.868 1.324 1.360
H 0.710 2.074 0.235
H 1.566 -2.161 0.161
C 0.206 -0.090 -1.325
F -0.841 -1.349 -3.009
C -0.093 -1.462 -1.903
H 0.917 0.369 -2.014
H -2.003 0.263 -1.054
C -0.379 -1.464 1.981
N -1.781 -0.041 2.648
C -1.059 0.715 -1.345
C 0.858 -0.102 0.096
N -0.992 1.944 -1.670
H -2.087 3.434 -1.891
H -2.529 0.324 3.207
H 0.136 -2.407 1.942
SMILES: C[C@](CBr)(c1cn[nH]c1)[C@H](/C=N/O)C(F)(F)F